## Heats of reaction (calculated, gas phase, 298.15 K, machine-learned potential, ±0.03 eV)

reaction: type | reaction enthalpy (eV) | Gibbs energy of reaction (eV) | log10 K
- C=NCc1ccc(CCl)cc1 + Cl = C=NCc1ccc(C)cc1 + ClCl: reverse of the chlorination of a saturated carbon | 1.189 | 1.144 | -19.3
- C=NCc1ccc(C)cc1[N+](=O)[O-] + O = C=NCc1ccc(C)cc1 + O[N+](=O)[O-]: reverse of the nitration of the aromatic ring with nitric acid | 1.273 | 1.192 | -20.1
- CNCc1ccc(C)cc1 = C=NCc1ccc(C)cc1 + [H][H]: reverse of the hydrogenation of the C=N bond | 1.048 | 0.667 | -11.3
- C=NC(Cl)c1ccc(C)cc1 + Cl = C=NCc1ccc(C)cc1 + ClCl: reverse of the chlorination of a saturated carbon | 1.296 | 1.265 | -21.4
- COC1NC(CO)CCC1Cl + Cl = COC1CCCC(CO)N1 + ClCl: reverse of the chlorination of a saturated carbon | 1.291 | 1.275 | -21.5
- COC1CCCC(C=O)N1 + [H][H] = COC1CCCC(CO)N1: reverse of the loss of hydrogen from the alcohol | -0.787 | -0.405 | 6.8
- C=C1CCCC(OC)N1 + O = COC1CCCC(CO)N1: reverse of the loss of water | -0.207 | 0.282 | -4.8
- COC1CC(Cl)CC(CO)N1 + Cl = COC1CCCC(CO)N1 + ClCl: reverse of the chlorination of a saturated carbon | 1.404 | 1.384 | -23.4
- CN(C)C(NC(=O)c1ccccc1)C1(Cl)CC1 + Cl = CN(C)C(NC(=O)c1ccccc1)C1CC1 + ClCl: reverse of the chlorination of a saturated carbon | 1.315 | 1.270 | -21.5
- CC1CC1 + CN(C)CNC(=O)c1ccccc1 = CN(C)C(NC(=O)c1ccccc1)C1CC1 + C: reverse of the exchange of groups with methane | -0.227 | -0.112 | 1.9
- CN(C)C(NC(=O)c1ccc([N+](=O)[O-])cc1)C1CC1 + O = CN(C)C(NC(=O)c1ccccc1)C1CC1 + O[N+](=O)[O-]: reverse of the nitration of the aromatic ring with nitric acid | 1.283 | 1.217 | -20.6
- CN(C)C(NC(=O)c1ccc(Cl)cc1)C1CC1 + Cl = CN(C)C(NC(=O)c1ccccc1)C1CC1 + ClCl: reverse of the chlorination of the aromatic ring | 1.272 | 1.251 | -21.1
- CCOc1c[nH]nc1[N+](=O)[O-] + O = CCOc1cn[nH]c1 + O[N+](=O)[O-]: reverse of the nitration of the aromatic ring with nitric acid | 1.056 | 0.994 | -16.8
- CCOc1cn[nH]c1[N+](=O)[O-] + O = CCOc1cn[nH]c1 + O[N+](=O)[O-]: reverse of the nitration of the aromatic ring with nitric acid | 1.128 | 1.068 | -18.0
- CC(Cl)Oc1cn[nH]c1 + Cl = CCOc1cn[nH]c1 + ClCl: reverse of the chlorination of a saturated carbon | 1.431 | 1.392 | -23.5
- ClCCOc1cn[nH]c1 + Cl = CCOc1cn[nH]c1 + ClCl: reverse of the chlorination of a saturated carbon | 1.166 | 1.150 | -19.4
- OCC1C2C=CC=CC21Cl + Cl = OCC1C2C=CC=CC21 + ClCl: reverse of the chlorination of a saturated carbon | 1.259 | 1.232 | -20.8
- OCC1C2C=CCC(O)C21 = OCC1C2C=CC=CC21 + O: reverse of the addition of water to the C=C bond | 0.204 | -0.293 | 5.0
- OCC1C2C3C=CC(CC3)C12 = OCC1C2C=CC=CC21 + C=C: reverse of the Diels-Alder reaction with ethylene | 1.086 | 0.489 | -8.3
- C=C1C2C=CC=CC12 + O = OCC1C2C=CC=CC21: reverse of the loss of water | -0.879 | -0.390 | 6.6